Relaxed molecules, calculated positions (Å). Atoms in the order of the SMILES, hydrogens last

## CC(C)[C@H]1O[C@H]1[S@](C)=O

Angles: C1–C2–C3 112°, C1–C2–C4 110°, C3–C2–C4 109°, C2–C4–O5 118°, C2–C4–C6 124°, O5–C4–C6 58°, C4–O5–C6 61°, C4–C6–O5 60°, C4–C6–S7 121°, O5–C6–S7 116°, C6–S7–C8 94°, C6–S7–O9 105°, C8–S7–O9 107°

C1: at (-2.396, -1.076, 0.480)
C2: at (-1.255, -0.364, -0.235)
C3: at (-1.762, 0.544, -1.351)
C4: at (-0.472, 0.453, 0.750)
O5: at (0.484, -0.237, 1.583)
C6: at (0.963, 0.710, 0.642)
S7: at (1.918, 0.044, -0.730)
C8: at (3.352, -0.333, 0.281)
O9: at (2.263, 1.217, -1.568)
H10: at (-2.021, -1.708, 1.285)
H11: at (-3.092, -0.354, 0.909)
H12: at (-2.952, -1.704, -0.216)
H13: at (-0.582, -1.113, -0.658)
H14: at (-0.938, 1.022, -1.879)
H15: at (-2.346, -0.029, -2.070)
H16: at (-2.408, 1.325, -0.947)
H17: at (-1.047, 1.195, 1.299)
H18: at (1.407, 1.622, 1.033)
H19: at (3.722, 0.595, 0.714)
H20: at (4.102, -0.768, -0.375)
H21: at (3.060, -1.043, 1.052)

## CC(=O)CCC(=O)OC(=O)CCc1ccccc1

Angles: C1–C2–O3 122°, C1–C2–C4 117°, O3–C2–C4 121°, C2–C4–C5 112°, C4–C5–C6 110°, C5–C6–O7 125°, C5–C6–O8 111°, O7–C6–O8 123°, C6–O8–C9 119°, O8–C9–O10 118°, O8–C9–C11 116°, O10–C9–C11 126°, C9–C11–C12 111°, C11–C12–C13 112°, C12–C13–C14 121°, C12–C13–C18 120°, C14–C13–C18 119°, C13–C14–C15 121°, C14–C15–C16 120°, C15–C16–C17 120°, C16–C17–C18 120°, C13–C18–C17 121°

C1: at (1.247, 0.672, -4.336)
C2: at (0.283, 0.410, -3.213)
O3: at (0.529, 0.713, -2.065)
C4: at (-1.016, -0.278, -3.581)
C5: at (-1.854, -0.582, -2.355)
C6: at (-1.109, -1.499, -1.427)
O7: at (-0.272, -2.292, -1.764)
O8: at (-1.538, -1.365, -0.147)
C9: at (-0.741, -1.860, 0.893)
O10: at (-1.289, -2.382, 1.813)
C11: at (0.733, -1.571, 0.796)
C12: at (1.297, -1.180, 2.164)
C13: at (0.728, 0.126, 2.653)
C14: at (-0.275, 0.156, 3.620)
C15: at (-0.824, 1.365, 4.037)
C16: at (-0.375, 2.561, 3.489)
C17: at (0.622, 2.542, 2.519)
C18: at (1.167, 1.332, 2.105)
H19: at (0.743, 1.153, -5.174)
H20: at (2.069, 1.289, -3.986)
H21: at (1.634, -0.282, -4.695)
H22: at (-1.561, 0.364, -4.276)
H23: at (-0.771, -1.193, -4.123)
H24: at (-2.784, -1.078, -2.638)
H25: at (-2.113, 0.324, -1.813)
H26: at (0.908, -0.785, 0.064)
H27: at (1.213, -2.477, 0.424)
H28: at (2.380, -1.097, 2.069)
H29: at (1.086, -1.971, 2.882)
H30: at (-0.635, -0.776, 4.038)
H31: at (-1.602, 1.371, 4.787)
H32: at (-0.801, 3.500, 3.811)
H33: at (0.976, 3.467, 2.087)
H34: at (1.940, 1.324, 1.346)

## N#CC[C@H](O)CN

Angles: N1–C2–C3 178°, C2–C3–C4 112°, C3–C4–O5 106°, C3–C4–C6 113°, O5–C4–C6 110°, C4–C6–N7 108°

N1: at (-0.483, -2.605, 1.943)
C2: at (0.112, -1.641, 1.712)
C3: at (0.837, -0.418, 1.376)
C4: at (0.624, -0.019, -0.079)
O5: at (1.429, 1.114, -0.303)
C6: at (-0.828, 0.303, -0.391)
N7: at (-0.886, 0.837, -1.751)
H8: at (0.505, 0.391, 2.025)
H9: at (1.900, -0.572, 1.553)
H10: at (0.947, -0.850, -0.721)
H11: at (1.055, 1.529, -1.092)
H12: at (-1.160, 1.083, 0.295)
H13: at (-1.450, -0.581, -0.231)
H14: at (-1.744, 1.345, -1.907)
H15: at (-0.859, 0.087, -2.429)

## CSC(=C=O)Cc1ccc([N+](=O)[O-])cc1

Angles: C1–S2–C3 103°, S2–C3–C4 114°, S2–C3–C6 123°, C4–C3–C6 123°, C3–C4–O5 179°, C3–C6–C7 111°, C6–C7–C8 121°, C6–C7–C15 120°, C8–C7–C15 119°, C7–C8–C9 121°, C8–C9–C10 118°, C9–C10–N11 119°, C9–C10–C14 122°, N11–C10–C14 119°, C10–N11–O12 118°, C10–N11–O13 118°, O12–N11–O13 125°, C10–C14–C15 118°, C7–C15–C14 121°

C1: at (-0.092, -0.208, -2.635)
S2: at (-0.680, -1.889, -2.312)
C3: at (0.334, -2.402, -0.973)
C4: at (1.420, -3.053, -1.346)
O5: at (2.370, -3.625, -1.692)
C6: at (-0.029, -2.172, 0.475)
C7: at (-0.121, -0.703, 0.794)
C8: at (-1.358, -0.064, 0.834)
C9: at (-1.445, 1.305, 1.058)
C10: at (-0.272, 2.018, 1.245)
N11: at (-0.351, 3.465, 1.481)
O12: at (-1.460, 3.980, 1.473)
O13: at (0.695, 4.067, 1.668)
C14: at (0.976, 1.412, 1.219)
C15: at (1.041, 0.047, 0.988)
H16: at (-0.673, 0.154, -3.483)
H17: at (0.961, -0.222, -2.903)
H18: at (-0.259, 0.439, -1.779)
H19: at (0.716, -2.647, 1.116)
H20: at (-0.988, -2.651, 0.679)
H21: at (-2.260, -0.639, 0.681)
H22: at (-2.392, 1.819, 1.088)
H23: at (1.862, 2.008, 1.374)
H24: at (2.005, -0.442, 0.951)

## COC[C@H]1COC(=O)[C@H]1[C@@H]1CO1

Angles: C1–O2–C3 112°, O2–C3–C4 108°, C3–C4–C5 112°, C3–C4–C9 113°, C5–C4–C9 101°, C4–C5–O6 107°, C5–O6–C7 111°, O6–C7–O8 123°, O6–C7–C9 110°, O8–C7–C9 128°, C4–C9–C7 103°, C4–C9–C10 117°, C7–C9–C10 112°, C9–C10–C11 121°, C9–C10–O12 115°, C11–C10–O12 60°, C10–C11–O12 59°, C10–O12–C11 61°

C1: at (-0.366, -0.584, -2.868)
O2: at (-0.579, -0.547, -1.475)
C3: at (-0.736, 0.771, -1.002)
C4: at (-0.933, 0.719, 0.498)
C5: at (-2.119, -0.168, 0.896)
O6: at (-1.587, -1.463, 1.207)
C7: at (-0.247, -1.408, 1.361)
O8: at (0.422, -2.374, 1.587)
C9: at (0.219, 0.033, 1.240)
C10: at (1.577, 0.143, 0.620)
C11: at (2.762, 0.382, 1.434)
O12: at (2.163, 1.450, 0.686)
H13: at (-0.245, -1.626, -3.149)
H14: at (-1.217, -0.159, -3.406)
H15: at (0.536, -0.028, -3.142)
H16: at (-1.607, 1.241, -1.475)
H17: at (0.147, 1.375, -1.247)
H18: at (-1.076, 1.739, 0.852)
H19: at (-2.837, -0.296, 0.090)
H20: at (-2.629, 0.209, 1.783)
H21: at (0.268, 0.425, 2.260)
H22: at (1.701, -0.355, -0.333)
H23: at (2.656, 0.462, 2.507)
H24: at (3.729, 0.060, 1.072)

## C[S@](=O)C/N=C\C#N

Angles: C1–S2–O3 107°, C1–S2–C4 97°, O3–S2–C4 106°, S2–C4–N5 108°, C4–N5–C6 117°, N5–C6–C7 125°, C6–C7–N8 176°

C1: at (-1.609, 1.257, -0.848)
S2: at (-0.547, 1.228, 0.601)
O3: at (0.801, 1.636, 0.150)
C4: at (-0.474, -0.606, 0.787)
N5: at (0.120, -1.139, -0.398)
C6: at (1.394, -1.200, -0.442)
C7: at (2.279, -0.948, 0.677)
N8: at (2.989, -0.824, 1.582)
H9: at (-2.579, 0.839, -0.588)
H10: at (-1.714, 2.305, -1.121)
H11: at (-1.137, 0.695, -1.648)
H12: at (0.102, -0.764, 1.702)
H13: at (-1.495, -0.963, 0.908)
H14: at (1.870, -1.518, -1.361)

## N#CC/N=C/C=C/Cl

Angles: N1–C2–C3 179°, C2–C3–N4 110°, C3–N4–C5 116°, N4–C5–C6 121°, C5–C6–C7 120°, C6–C7–Cl8 123°

N1: at (-1.257, -2.817, -2.506)
C2: at (-0.684, -2.452, -1.572)
C3: at (0.065, -1.990, -0.397)
N4: at (-0.563, -0.808, 0.166)
C5: at (0.159, 0.241, 0.208)
C6: at (-0.362, 1.478, 0.763)
C7: at (0.404, 2.570, 0.814)
Cl8: at (-0.141, 4.063, 1.455)
H9: at (1.106, -1.826, -0.694)
H10: at (0.042, -2.787, 0.347)
H11: at (1.187, 0.254, -0.167)
H12: at (-1.379, 1.479, 1.128)
H13: at (1.422, 2.593, 0.454)

## C=C[C@](N)(C#N)CC(=C)C

Angles: C1–C2–C3 124°, C2–C3–N4 111°, C2–C3–C5 107°, C2–C3–C7 108°, N4–C3–C5 112°, N4–C3–C7 109°, C5–C3–C7 110°, C3–C5–N6 179°, C3–C7–C8 115°, C7–C8–C9 120°, C7–C8–C10 118°, C9–C8–C10 122°

C1: at (2.374, 0.312, 2.197)
C2: at (1.152, -0.153, 1.956)
C3: at (0.273, 0.312, 0.817)
N4: at (0.817, 1.503, 0.191)
C5: at (-1.080, 0.557, 1.383)
N6: at (-2.126, 0.773, 1.829)
C7: at (0.205, -0.819, -0.239)
C8: at (-0.669, -0.521, -1.430)
C9: at (-0.149, 0.048, -2.523)
C10: at (-2.115, -0.910, -1.345)
H11: at (2.956, -0.083, 3.016)
H12: at (2.813, 1.081, 1.579)
H13: at (0.723, -0.930, 2.578)
H14: at (0.260, 1.746, -0.619)
H15: at (0.790, 2.283, 0.835)
H16: at (1.236, -0.970, -0.556)
H17: at (-0.135, -1.728, 0.260)
H18: at (-0.765, 0.270, -3.384)
H19: at (0.903, 0.292, -2.583)
H20: at (-2.646, -0.635, -2.255)
H21: at (-2.611, -0.438, -0.498)
H22: at (-2.204, -1.989, -1.208)